## Geometry and vibrations of C[C@@H]1C[C@@H](Cl)C[C@@H]2[C@@H]1N[C@@H](S(N)(=O)=O)C[C@H]2S(C)(=O)=O, C11H21ClN2O4S2 (computed, gas phase, Å, at the energy minimum)

41
C11H21ClN2O4S2
O -4.30 -1.21 -0.57
C 3.16 0.25 0.81
S -3.53 -0.78 0.56
Cl 4.90 -0.07 0.53
H 3.10 1.32 1.00
C 0.42 -0.69 1.00
H 0.64 -1.75 0.78
H 1.17 1.86 2.05
C -1.81 -0.94 0.12
O -3.67 -1.40 1.84
H 3.27 -0.25 2.90
H -1.72 -2.02 -0.10
H 0.26 -1.30 -1.74
C 0.02 -0.28 -1.43
H 0.68 1.18 -0.02
H -0.46 0.95 -4.94
C 2.69 -0.54 2.02
H 0.89 -1.02 3.05
C 0.88 0.12 -0.22
H -2.08 -0.49 -1.94
H -0.16 1.21 3.00
C 1.20 -0.32 2.27
O 0.36 2.12 -2.43
H 2.74 0.49 -1.28
H 2.89 -1.60 1.83
C 0.90 1.09 2.78
H -1.70 0.91 -0.93
H -1.75 0.89 -3.71
H 2.56 -1.15 -0.68
C -0.81 0.45 -4.04
H 1.47 1.28 3.69
N -1.01 -0.51 1.24
C -1.47 -0.14 -1.12
N -3.76 0.83 0.70
H -4.55 1.14 0.16
C 2.38 -0.10 -0.44
S 0.46 0.75 -2.84
H -1.29 -1.03 2.07
H -3.76 1.15 1.66
O 1.68 0.25 -3.41
H -0.91 -0.62 -4.22

Vibrational wavenumbers, cm⁻¹: 31, 39, 56, 68, 94, 109, 116, 142, 158, 185, 195, 208, 212, 221, 237, 258, 270, 274, 292, 337, 339, 350, 376, 385, 409, 431, 448, 468, 482, 513, 524, 537, 553, 574, 592, 614, 632, 746, 779, 805, 818, 851, 858, 870, 904, 914, 943, 952, 967, 983, 992, 997, 1039, 1055, 1074, 1082, 1089, 1113, 1123, 1143, 1152, 1165, 1170, 1176, 1198, 1200, 1215, 1235, 1259, 1285, 1295, 1316, 1319, 1336, 1338, 1350, 1355, 1364, 1369, 1372, 1381, 1386, 1400, 1403, 1405, 1420, 1424, 1461, 1467, 1485, 1495, 1498, 1503, 1505, 1515, 1587, 2904, 2948, 3013, 3034, 3041, 3041, 3047, 3060, 3062, 3066, 3088, 3103, 3118, 3130, 3135, 3137, 3163, 3183, 3501, 3549, 3668
Zero-point energy: 9.213 eV
Entropy at 298.15 K (vibrations below 60 cm^-1 counted as 60): 616.6 J/(mol K)
Rotational constants (GHz): 0.352, 0.187, 0.133